## Calculated proton affinities (gas phase, 298.15 K, ±0.7 kcal/mol)

### C#CN(O)c1cc(C(O)C2(NO)SCCC2F)ncn1

| ion formed | atom | proton affinity (kcal/mol) |
| --- | --- | --- |
| C#CN(O)c1cc(C(O)C2(NO)SCCC2F)[nH+]cn1 | N | 230.3 |
| C#CN(O)c1cc(C(O)C2([NH2+]O)SCCC2F)ncn1 | N | 223.5 |
| C#CN(O)c1cc(C(O)C2(NO)SCCC2F)nc[nH+]1 | N | 218.7 |
| C#CN(O)c1cc(C(O)C2(NO)[SH+]CCC2F)ncn1 | S | 205.7 |
| C#C[NH+](O)c1cc(C(O)C2(NO)SCCC2F)ncn1 | N | 193.5 |

### CP(C)c1ccc2ccccc2c1OCc1ccccc1

| ion formed | atom | proton affinity (kcal/mol) |
| --- | --- | --- |
| C[PH+](C)c1ccc2ccccc2c1OCc1ccccc1 | P | 241.0 |
| CP(C)c1ccc2ccccc2c1[OH+]Cc1ccccc1 | O | 208.9 |